## Deprotonation enthalpies of COC(=O)C(CCC=O)C[N+](=O)[O-], calculated (isolated molecules, 298.15 K, from a machine-learned potential, ±0.6 kcal/mol)

ion formed: atom; deprotonation enthalpy (kcal/mol)
- COC(=O)C(C[CH-]C=O)C[N+](=O)[O-]: C; 347.4
- COC(=O)C([CH-][N+](=O)[O-])CCC=O: C; 348.0
- COC(=O)[C-](CCC=O)C[N+](=O)[O-]: C; 349.4